A relaxed molecule: computed positions (bohr); atoms in the order of the SMILES, hydrogens last

COc1ccc(CC(=O)/N=C/CO)cc1

atom x y z
C1 -3.567 -6.923 -2.323
O2 -4.079 -4.440 -3.170
C3 -2.249 -2.680 -2.792
C4 0.066 -3.163 -1.642
C5 1.804 -1.201 -1.355
C6 1.281 1.224 -2.201
C7 3.107 3.375 -1.788
C8 2.144 5.013 0.349
O9 1.287 7.108 0.072
N10 2.364 3.864 2.744
C11 0.395 2.994 3.798
C12 0.590 1.781 6.338
O13 3.076 1.695 7.235
C14 -1.059 1.677 -3.347
C15 -2.805 -0.245 -3.644
H16 -5.227 -8.032 -2.786
H17 -1.922 -7.713 -3.281
H18 -3.258 -6.966 -0.283
H19 0.543 -5.027 -0.968
H20 3.597 -1.590 -0.451
H21 3.261 4.562 -3.459
H22 4.966 2.642 -1.293
H23 -1.470 3.094 2.920
H24 -0.622 2.837 7.644
H25 -0.185 -0.131 6.209
H26 4.091 2.590 6.011
H27 -1.510 3.562 -4.002
H28 -4.610 0.093 -4.534

Bonds of each atom but hydrogen, with their lengths:
C1: O2 2.673, H16 2.049, H17 2.061, H18 2.064
O2: C1 2.673, C3 2.567
C3: O2 2.567, C4 2.630, C15 2.639
C4: C3 2.630, C5 2.637, H19 2.039
C5: C4 2.637, C6 2.621, H20 2.045
C6: C5 2.621, C7 2.852, C14 2.645
C7: C6 2.852, C8 2.860, H21 2.055, H22 2.059
C8: C7 2.860, O9 2.280, N10 2.665
O9: C8 2.280
N10: C8 2.665, C11 2.397
C11: N10 2.397, C12 2.822, H23 2.064
C12: C11 2.822, O13 2.644, H24 2.071, H25 2.067
O13: C12 2.644, H26 1.825
C14: C6 2.645, C15 2.614, H27 2.046
C15: C3 2.639, C14 2.614, H28 2.041

Double bonds: C8=O9, N10=C11
Aromatic bonds: C3:C4, C3:C15, C4:C5, C5:C6, C6:C14, C14:C15

Angles: C1–O2–C3 117°, O2–C3–C4 124°, O2–C3–C15 116°, C4–C3–C15 120°, C3–C4–C5 119°, C4–C5–C6 121°, C5–C6–C7 122°, C5–C6–C14 118°, C7–C6–C14 120°, C6–C7–C8 109°, C7–C8–O9 124°, C7–C8–N10 113°, O9–C8–N10 122°, C8–N10–C11 119°, N10–C11–C12 120°, C11–C12–O13 113°, C6–C14–C15 121°, C3–C15–C14 120°